# Isomers, computed (isolated molecules, 298.15 K)

## C11H10BNO4 (±3 kJ/mol)

{"isomer": "N#Cc1ccc([C@@H]2COC(=O)[C@H]2B(O)O)cc1", "delta_h_relative_to_the_lowest_isomer_listed_kj_per_mol": 0.0}
{"isomer": "N#Cc1ccc(C(=O)/C=C\\[C@@H](O)B(O)O)cc1", "delta_h_relative_to_the_lowest_isomer_listed_kj_per_mol": 110.6}
{"isomer": "N#Cc1ccc(CC(=O)/C=C(\\O)B(O)O)cc1", "delta_h_relative_to_the_lowest_isomer_listed_kj_per_mol": 53.6}

## C10H12BNO4 (±1.1 kJ/mol)

{"isomer": "O=[N+]([O-])c1ccc([C@@H]2CC[C@@H]2B(O)O)cc1", "delta_h_relative_to_the_lowest_isomer_listed_kj_per_mol": 4.6}
{"isomer": "O=[N+]([O-])c1ccc([C@@H]2CC[C@H]2B(O)O)cc1", "delta_h_relative_to_the_lowest_isomer_listed_kj_per_mol": 0.0}